## Enthalpies of isomers of C4H7FOS2 (calculated, gas phase, 298.15 K, machine-learned potential, ±1.5 kJ/mol)

{"isomer": "O=C(CS)SCCF", "enthalpy_above_the_lowest_of_these_kj_per_mol": 0}
{"isomer": "O=CCSSCCF", "enthalpy_above_the_lowest_of_these_kj_per_mol": 32}
{"isomer": "FCCOC(=S)CS", "enthalpy_above_the_lowest_of_these_kj_per_mol": 57}
{"isomer": "COCS[C@@H]1S[C@H]1F", "enthalpy_above_the_lowest_of_these_kj_per_mol": 134}